Vibrations (computed, gas phase, harmonic):

**FC(F)(F)OC1=NOCC1, C4H4F3NO2**

Frequencies (harmonic, cm-1): 49, 80, 145, 154, 314, 335, 366, 441, 492, 550, 630, 676, 696, 783, 859, 889, 929, 974, 988, 1025, 1092, 1200, 1227, 1253, 1265, 1292, 1298, 1376, 1407, 1490, 1523, 1697, 3052, 3067, 3137, 3151
Zero-point energy: 57.0 kcal/mol
Entropy at 298.15 K (vibrations below 60 cm^-1 counted as 60): 385.8 J/(mol K)
Rotational constants (GHz): 3.358, 0.824, 0.757

**N#Cc1ccc(C2=NOCC2)cc1, C10H8N2O**

Frequencies (harmonic, cm-1): 53, 59, 106, 124, 180, 185, 289, 308, 406, 424, 444, 520, 550, 553, 567, 653, 713, 740, 788, 849, 861, 871, 890, 935, 973, 976, 1001, 1029, 1037, 1052, 1086, 1131, 1199, 1205, 1222, 1244, 1295, 1311, 1335, 1376, 1390, 1441, 1490, 1524, 1552, 1594, 1636, 1660, 2281, 3052, 3056, 3117, 3145, 3196, 3204, 3213, 3219
Zero-point energy: 100.5 kcal/mol
Entropy at 298.15 K (vibrations below 60 cm^-1 counted as 60): 430.5 J/(mol K)
Rotational constants (GHz): 3.358, 0.362, 0.329

**Nc1ccc(C2=NOCC2)cc1, C9H10N2O**

Frequencies (harmonic, cm-1): 52, 75, 133, 145, 228, 296, 309, 355, 367, 416, 452, 491, 542, 591, 622, 649, 712, 737, 827, 834, 848, 866, 894, 920, 954, 972, 985, 1027, 1032, 1053, 1086, 1093, 1147, 1200, 1206, 1242, 1294, 1311, 1326, 1358, 1375, 1393, 1468, 1489, 1523, 1564, 1614, 1644, 1656, 1674, 3041, 3051, 3116, 3136, 3174, 3176, 3192, 3209, 3573, 3677
Zero-point energy: 112.1 kcal/mol
Entropy at 298.15 K (vibrations below 60 cm^-1 counted as 60): 416.7 J/(mol K)
Rotational constants (GHz): 3.346, 0.468, 0.414

**O=C(O)CC1=NOCC1, C5H7NO3**

Frequencies (harmonic, cm-1): 43, 69, 105, 175, 307, 322, 370, 488, 526, 620, 657, 675, 781, 858, 881, 900, 912, 971, 981, 1028, 1085, 1164, 1200, 1212, 1242, 1268, 1311, 1372, 1382, 1427, 1452, 1487, 1522, 1674, 1819, 3043, 3051, 3052, 3119, 3136, 3145, 3772
Zero-point energy: 78.1 kcal/mol
Entropy at 298.15 K (vibrations below 60 cm^-1 counted as 60): 382.7 J/(mol K)
Rotational constants (GHz): 4.359, 0.930, 0.847